**Computed heats of reaction (isolated molecules, 298.15 K, ±0.03 eV)**

| reaction | type | ΔH (eV) |
| --- | --- | --- |
| Cc1ncc(C(N)=O)cn1 + chlorine, ClCl → Cc1ncc(C(N)=O)c(Cl)n1 + hydrogen chloride, Cl | chlorination of the aromatic ring | -1.280 |
| Cc1ncc(C(N)=O)cn1 + water, O → Cc1ncc(C(=O)O)cn1 + ammonia, N | hydrolysis of the C(=O)-N bond | 0.004 |
| Cc1ncc(C(N)=O)cn1 + nitric acid, O[N+](=O)[O-] → Cc1ncc(C(N)=O)c([N+](=O)[O-])n1 + water, O | nitration of the aromatic ring with nitric acid | -1.067 |
| Cc1ncc(C(N)=O)cn1 + methane, C → Cc1cnc(C)nc1 + formamide, NC=O | exchange of groups with methane | 0.295 |
| Cc1ncc(C2CC2)cn1 + nitric acid, O[N+](=O)[O-] → Cc1ncc(C2CC2)c([N+](=O)[O-])n1 + water, O | nitration of the aromatic ring with nitric acid | -1.155 |
| Cc1ncc(C2CC2)cn1 + hydrogen, [H][H] → CCCc1cnc(C)nc1 | opening of the three-membered ring with hydrogen | -1.564 |
| Cc1ncc(C2CC2)cn1 + chlorine, ClCl → Cc1ncc(C2CC2)c(Cl)n1 + hydrogen chloride, Cl | chlorination of the aromatic ring | -1.354 |
| Cc1ncc(C2CC2)cn1 + chlorine, ClCl → Cc1ncc(C2(Cl)CC2)cn1 + hydrogen chloride, Cl | chlorination of a saturated carbon | -1.204 |
| Cc1ncc(C=O)cn1 + methane, C → formaldehyde, C=O + Cc1cnc(C)nc1 | exchange of groups with methane | 0.447 |
| Cc1ncc(C=O)cn1 + chlorine, ClCl → O=Cc1cnc(CCl)nc1 + hydrogen chloride, Cl | chlorination of a saturated carbon | -1.060 |
| Cc1ncc(C=O)cn1 + chlorine, ClCl → Cc1ncc(C=O)c(Cl)n1 + hydrogen chloride, Cl | chlorination of the aromatic ring | -1.290 |
| Cc1ncc(C=O)cn1 + hydrogen cyanide, C#N → Cc1ncc(C(O)C#N)cn1 | addition of hydrogen cyanide to the carbonyl group | -0.349 |